**Calculated conformers (isolated molecules, atoms numbered as in the SMILES, hydrogens last, machine-learned potential, ±0.4 kJ/mol)**

CSc1nc(B(O)O/C=C/COc2cccc3cccnc23)c[nH]1:

{"conformer": "1", "shape": "C1-S2-C3-N4 -2°; N4-C5-B6-O7 174°; C5-B6-O7-H28 179°; C5-B6-O8-C9 -4°; B6-O8-C9-C10 -179°", "delta_e_kj_per_mol": 0.0}
{"conformer": "2", "shape": "C1-S2-C3-N4 0°; N4-C5-B6-O7 -23°; C5-B6-O7-H28 178°; C5-B6-O8-C9 -15°; B6-O8-C9-C10 157°", "delta_e_kj_per_mol": 10.4}
{"conformer": "3", "shape": "C1-S2-C3-N4 -3°; N4-C5-B6-O7 -160°; C5-B6-O7-H28 8°; C5-B6-O8-C9 1°; B6-O8-C9-C10 166°", "delta_e_kj_per_mol": 15.2}
{"conformer": "4", "shape": "C1-S2-C3-N4 2°; N4-C5-B6-O7 -177°; C5-B6-O7-H28 -175°; C5-B6-O8-C9 -173°; B6-O8-C9-C10 -150°", "delta_e_kj_per_mol": 26.0}
{"conformer": "5", "shape": "C1-S2-C3-N4 -1°; N4-C5-B6-O7 -179°; C5-B6-O7-H28 -174°; C5-B6-O8-C9 -173°; B6-O8-C9-C10 -153°", "delta_e_kj_per_mol": 30.7}

CSc1nc(Br)c(OCC[C@@]2(F)CCc3ccccc32)c(S)c1F:

{"conformer": "1", "shape": "C1-S2-C3-N4 0°; C5-C7-O8-C9 87°; C7-O8-C9-C10 -180°; O8-C9-C10-C11 -78°; C9-C10-C11-F12 179°", "delta_e_kj_per_mol": 0.0}
{"conformer": "2", "shape": "C1-S2-C3-N4 1°; C5-C7-O8-C9 89°; C7-O8-C9-C10 -177°; O8-C9-C10-C11 -58°; C9-C10-C11-F12 -42°", "delta_e_kj_per_mol": 3.7}
{"conformer": "3", "shape": "C1-S2-C3-N4 -1°; C5-C7-O8-C9 -87°; C7-O8-C9-C10 -176°; O8-C9-C10-C11 180°; C9-C10-C11-F12 -60°", "delta_e_kj_per_mol": 7.3}
{"conformer": "4", "shape": "C1-S2-C3-N4 -1°; C5-C7-O8-C9 85°; C7-O8-C9-C10 -172°; O8-C9-C10-C11 -176°; C9-C10-C11-F12 64°", "delta_e_kj_per_mol": 7.7}
{"conformer": "5", "shape": "C1-S2-C3-N4 1°; C5-C7-O8-C9 86°; C7-O8-C9-C10 176°; O8-C9-C10-C11 180°; C9-C10-C11-F12 180°", "delta_e_kj_per_mol": 8.1}

CSc1nc(Br)ncc1CCCc1ccccc1:

{"conformer": "1", "shape": "C1-S2-C3-N4 -6°; C8-C9-C10-C11 109°; C9-C10-C11-C12 -50°; C10-C11-C12-C13 79°; C11-C12-C13-C14 57°", "delta_e_kj_per_mol": 0.0}
{"conformer": "2", "shape": "C1-S2-C3-N4 2°; C8-C9-C10-C11 105°; C9-C10-C11-C12 -59°; C10-C11-C12-C13 -57°; C11-C12-C13-C14 128°", "delta_e_kj_per_mol": 3.4}
{"conformer": "3", "shape": "C1-S2-C3-N4 2°; C8-C9-C10-C11 97°; C9-C10-C11-C12 173°; C10-C11-C12-C13 -63°; C11-C12-C13-C14 -69°", "delta_e_kj_per_mol": 3.7}
{"conformer": "4", "shape": "C1-S2-C3-N4 1°; C8-C9-C10-C11 95°; C9-C10-C11-C12 178°; C10-C11-C12-C13 61°; C11-C12-C13-C14 -107°", "delta_e_kj_per_mol": 4.8}
{"conformer": "5", "shape": "C1-S2-C3-N4 3°; C8-C9-C10-C11 100°; C9-C10-C11-C12 -64°; C10-C11-C12-C13 -177°; C11-C12-C13-C14 92°", "delta_e_kj_per_mol": 6.5}

CSc1nc(C#C[C@@H]2CCc3c[nH]nc32)no1:

{"conformer": "1", "shape": "C1-S2-C3-N4 0°", "delta_e_kj_per_mol": 0.0}
{"conformer": "2", "shape": "C1-S2-C3-N4 0°", "delta_e_kj_per_mol": 0.0}
{"conformer": "3", "shape": "C1-S2-C3-N4 0°", "delta_e_kj_per_mol": 0.6}
{"conformer": "4", "shape": "C1-S2-C3-N4 0°", "delta_e_kj_per_mol": 0.7}
{"conformer": "5", "shape": "C1-S2-C3-N4 0°", "delta_e_kj_per_mol": 0.8}